Deprotonation enthalpies, computed (gas phase, 298.15 K, ±1.6 kJ/mol)

C[SiH2]CC(C)=O:

ion formed	atom	deprotonation enthalpy (kJ/mol)
C[SiH2][CH-]C(C)=O	C	1488

C[SiH2]CO:

ion formed	atom	deprotonation enthalpy (kJ/mol)
C[SiH2]C[O-]	O	1551

C[SiH2]N:

ion formed	atom	deprotonation enthalpy (kJ/mol)
C[SiH2][NH-]	N	1576